Calculated conformers (isolated molecules, atoms numbered as in the SMILES, hydrogens last, ±0.004 eV):

**C=C[C@H](CC(C)=O)OC/C=C/CCl**

{"conformer": "1", "shape": "C1-C2-C3-C4 109°; C2-C3-C4-C5 174°; C3-C4-C5-C6 117°; C2-C3-O8-C9 -84°; C3-O8-C9-C10 174°", "delta_e_ev": 0.000}
{"conformer": "2", "shape": "C1-C2-C3-C4 -119°; C2-C3-C4-C5 177°; C3-C4-C5-C6 113°; C2-C3-O8-C9 -74°; C3-O8-C9-C10 178°", "delta_e_ev": 0.000}
{"conformer": "3", "shape": "C1-C2-C3-C4 -119°; C2-C3-C4-C5 -179°; C3-C4-C5-C6 -49°; C2-C3-O8-C9 -71°; C3-O8-C9-C10 -74°", "delta_e_ev": 0.002}
{"conformer": "4", "shape": "C1-C2-C3-C4 -119°; C2-C3-C4-C5 -174°; C3-C4-C5-C6 -44°; C2-C3-O8-C9 -68°; C3-O8-C9-C10 -171°", "delta_e_ev": 0.037}
{"conformer": "5", "shape": "C1-C2-C3-C4 -110°; C2-C3-C4-C5 74°; C3-C4-C5-C6 -161°; C2-C3-O8-C9 -69°; C3-O8-C9-C10 -174°", "delta_e_ev": 0.045}

**COc1ccc(OC(F)(F)F)c(Cl)c1S(N)(=O)=O**

{"conformer": "1", "shape": "C1-O2-C3-C4 -4°; C5-C6-O7-C8 -82°; C6-O7-C8-F9 67°; C12-C14-S15-N16 -128°; C14-S15-N16-H24 -94°", "delta_e_ev": 0.000}
{"conformer": "2", "shape": "C1-O2-C3-C4 71°; C5-C6-O7-C8 81°; C6-O7-C8-F9 53°; C12-C14-S15-N16 124°; C14-S15-N16-H24 86°", "delta_e_ev": 0.016}
{"conformer": "3", "shape": "C1-O2-C3-C4 -72°; C5-C6-O7-C8 1°; C6-O7-C8-F9 179°; C12-C14-S15-N16 -124°; C14-S15-N16-H24 143°", "delta_e_ev": 0.060}
{"conformer": "4", "shape": "C1-O2-C3-C4 -95°; C5-C6-O7-C8 -80°; C6-O7-C8-F9 -53°; C12-C14-S15-N16 -60°; C14-S15-N16-H24 -125°", "delta_e_ev": 0.094}
{"conformer": "5", "shape": "C1-O2-C3-C4 0°; C5-C6-O7-C8 0°; C6-O7-C8-F9 -61°; C12-C14-S15-N16 57°; C14-S15-N16-H24 127°", "delta_e_ev": 0.102}

**Cn1nnc2c1[C@H](CCCc1nccnn1)CS[C@H](N)CC2**

{"conformer": "1", "shape": "C6-C7-C8-C9 43°; C7-C8-C9-C10 54°; C8-C9-C10-C11 55°; C9-C10-C11-N12 -106°; S18-C19-N20-H38 -175°", "delta_e_ev": 0.000}
{"conformer": "2", "shape": "C6-C7-C8-C9 -74°; C7-C8-C9-C10 53°; C8-C9-C10-C11 53°; C9-C10-C11-N12 -162°; S18-C19-N20-H38 44°", "delta_e_ev": 0.037}
{"conformer": "3", "shape": "C6-C7-C8-C9 66°; C7-C8-C9-C10 -83°; C8-C9-C10-C11 -63°; C9-C10-C11-N12 -51°; S18-C19-N20-H38 51°", "delta_e_ev": 0.040}
{"conformer": "4", "shape": "C6-C7-C8-C9 170°; C7-C8-C9-C10 -71°; C8-C9-C10-C11 72°; C9-C10-C11-N12 -126°; S18-C19-N20-H38 -175°", "delta_e_ev": 0.064}
{"conformer": "5", "shape": "C6-C7-C8-C9 69°; C7-C8-C9-C10 66°; C8-C9-C10-C11 56°; C9-C10-C11-N12 76°; S18-C19-N20-H38 176°", "delta_e_ev": 0.074}

**O=C(O)[C@H]1CCCC[C@H](S(=O)(=O)c2ccccc2)SC1**

{"conformer": "1", "shape": "O1-C2-O3-H21 -2°; O1-C2-C4-C5 2°; C8-C9-S10-O11 -70°; C9-S10-C13-C14 99°", "delta_e_ev": 0.000}
{"conformer": "2", "shape": "O1-C2-O3-H21 0°; O1-C2-C4-C5 -155°; C8-C9-S10-O11 60°; C9-S10-C13-C14 97°", "delta_e_ev": 0.039}
{"conformer": "3", "shape": "O1-C2-O3-H21 -2°; O1-C2-C4-C5 2°; C8-C9-S10-O11 -56°; C9-S10-C13-C14 81°", "delta_e_ev": 0.065}
{"conformer": "4", "shape": "O1-C2-O3-H21 1°; O1-C2-C4-C5 -100°; C8-C9-S10-O11 54°; C9-S10-C13-C14 95°", "delta_e_ev": 0.092}
{"conformer": "5", "shape": "O1-C2-O3-H21 1°; O1-C2-C4-C5 -104°; C8-C9-S10-O11 55°; C9-S10-C13-C14 -82°", "delta_e_ev": 0.104}

**O=C(O)[C@H]1CCCC[C@@H](S(=O)(=O)c2ccccc2)SC1**

{"conformer": "1", "shape": "O1-C2-O3-H21 1°; O1-C2-C4-C5 -96°; C8-C9-S10-O11 -171°; C9-S10-C13-C14 92°", "delta_e_ev": 0.000}
{"conformer": "2", "shape": "O1-C2-O3-H21 -1°; O1-C2-C4-C5 -22°; C8-C9-S10-O11 -61°; C9-S10-C13-C14 -98°", "delta_e_ev": 0.005}
{"conformer": "3", "shape": "O1-C2-O3-H21 1°; O1-C2-C4-C5 -103°; C8-C9-S10-O11 -171°; C9-S10-C13-C14 -87°", "delta_e_ev": 0.026}
{"conformer": "4", "shape": "O1-C2-O3-H21 0°; O1-C2-C4-C5 12°; C8-C9-S10-O11 81°; C9-S10-C13-C14 -97°", "delta_e_ev": 0.043}
{"conformer": "5", "shape": "O1-C2-O3-H21 1°; O1-C2-C4-C5 -111°; C8-C9-S10-O11 69°; C9-S10-C13-C14 -98°", "delta_e_ev": 0.060}

**C#CCOC(=N)CC**

{"conformer": "1", "shape": "C2-C3-O4-C5 -179°; C3-O4-C5-N6 -1°; O4-C5-C7-C8 -64°", "delta_e_ev": 0.000}
{"conformer": "2", "shape": "C2-C3-O4-C5 80°; C3-O4-C5-N6 5°; O4-C5-C7-C8 69°", "delta_e_ev": 0.023}
{"conformer": "3", "shape": "C2-C3-O4-C5 72°; C3-O4-C5-N6 -2°; O4-C5-C7-C8 70°", "delta_e_ev": 0.114}
{"conformer": "4", "shape": "C2-C3-O4-C5 -72°; C3-O4-C5-N6 4°; O4-C5-C7-C8 67°", "delta_e_ev": 0.116}